## Calculated electron affinities of radicals (gas phase, 298.15 K, ±0.02 eV)

radical: anion | electron affinity (eV)
NCCSc1nnc2c(Cl)c(Cl)sc2c1C([O])=O: NCCSc1nnc2c(Cl)c(Cl)sc2c1C(=O)[O-] | 4.288
[NH]CC1COC(=O)C1c1ccccc1: [NH-]CC1COC(=O)C1c1ccccc1 | 1.633
NCC1COC(=O)[C]1c1ccccc1: NCC1COC(=O)[C-]1c1ccccc1 | 2.129
C=CC12C[N]CC1SC2: C=CC12C[N-]CC1SC2 | 1.212
[O]CCC(F)c1ccc(Cl)cc1: [O-]CCC(F)c1ccc(Cl)cc1 | 2.496
[C]#Cc1ccc2cc(OC)oc2c1: [C-]#Cc1ccc2cc(OC)oc2c1 | 3.006